Computed proton affinity by substituent (isolated molecules, 298.15 K, ±0.6 kcal/mol):

| substituent | molecule | product | proton affinity (kcal/mol) |
| --- | --- | --- | --- |
| trifluoromethoxy | O=C(O)C(=O)C(=O)OC(F)(F)F | O=C(O)C(=O)C(=[OH+])OC(F)(F)F | 178.7 |
| methyl | CC(=O)C(=O)C(=O)O | CC(=[OH+])C(=O)C(=O)O | 189.7 |
| 4-cyanophenyl | N#Cc1ccc(C(=O)C(=O)C(=O)O)cc1 | N#Cc1ccc(C(=[OH+])C(=O)C(=O)O)cc1 | 192.4 |
| methylthio | CSC(=O)C(=O)C(=O)O | CSC(=[OH+])C(=O)C(=O)O | 197.2 |
| 4-chlorophenyl | O=C(O)C(=O)C(=O)c1ccc(Cl)cc1 | O=C(O)C(=O)C(=[OH+])c1ccc(Cl)cc1 | 199.7 |
| 4-methylphenyl | Cc1ccc(C(=O)C(=O)C(=O)O)cc1 | Cc1ccc(C(=[OH+])C(=O)C(=O)O)cc1 | 204.3 |

| substituent | molecule | product | proton affinity (kcal/mol) |
| --- | --- | --- | --- |
| nitro | CS(=O)(=O)C(O)C(=O)OC[N+](=O)[O-] | CS(=O)(=O)C([OH2+])C(=O)OC[N+](=O)[O-] | 181.7 |
| fluoro | CS(=O)(=O)C(O)C(=O)OCF | CS(=O)(=O)C([OH2+])C(=O)OCF | 182.1 |
| chloro | CS(=O)(=O)C(O)C(=O)OCCl | CS(=O)(=O)C([OH2+])C(=O)OCCl | 182.7 |
| bromo | CS(=O)(=O)C(O)C(=O)OCBr | CS(=O)(=O)C([OH2+])C(=O)OCBr | 182.8 |
| methyl | CCOC(=O)C(O)S(C)(=O)=O | CCOC(=O)C([OH2+])S(C)(=O)=O | 188.0 |
| isopropyl | CC(C)COC(=O)C(O)S(C)(=O)=O | CC(C)COC(=O)C([OH2+])S(C)(=O)=O | 188.5 |
| cyclopropyl | CS(=O)(=O)C(O)C(=O)OCC1CC1 | CS(=O)(=O)C([OH2+])C(=O)OCC1CC1 | 189.2 |
| benzyl | CS(=O)(=O)C(O)C(=O)OCCc1ccccc1 | CS(=O)(=O)C([OH2+])C(=O)OCCc1ccccc1 | 190.7 |